Geometry (computed, isolated molecules, Å, at the energy minimum)

38
C13H21NO2S
N -0.298 -0.240 -0.396
H 1.495 0.309 0.573
H -2.577 -1.958 -0.213
H 2.298 2.428 2.116
H -3.035 -4.535 0.187
H -2.244 -1.421 -1.852
C 2.235 2.793 -0.020
C -2.148 -2.264 -1.170
C 2.596 4.182 -0.541
C 1.753 3.079 1.430
H -0.017 0.827 2.277
H -0.605 -5.099 -1.565
H -0.214 -2.809 -1.924
C 0.555 0.752 0.220
C -1.078 -4.856 -0.604
H 1.704 4.685 -0.933
C 2.179 4.543 1.639
C -2.575 -4.696 -0.790
H 2.681 4.721 2.587
C -0.677 -2.568 -0.953
S 1.009 1.963 -1.061
H -0.266 3.528 0.916
O -0.490 -3.674 -0.082
C -0.182 1.430 1.380
H 1.041 -1.733 0.140
C -2.858 -3.505 -1.700
H -0.036 3.188 2.620
H -1.248 1.400 1.158
C 0.102 -1.442 -0.344
H -2.990 -5.616 -1.206
H 3.372 4.177 -1.302
H -2.493 -3.728 -2.707
H -3.930 -3.326 -1.782
O 3.091 4.860 0.598
C 0.257 2.876 1.616
H -0.841 -5.646 0.105
H 3.133 2.177 0.008
H 1.301 5.197 1.574

Structure: C(=N\[C@@H]1CC[C@@H]2COC[C@@H]2S1)/[C@@H]1CCCCO1

53
C19H31NOS
H -0.371 -1.533 2.956
H 3.850 -2.083 -3.289
C 2.986 1.474 -1.346
H -4.638 -1.391 1.397
H -4.178 -0.935 3.572
H 3.815 0.378 -2.939
C 0.069 -0.595 2.628
O -2.631 0.301 3.486
C -1.307 -0.857 0.548
H 3.928 2.020 -1.378
H -1.630 3.437 0.903
C 2.886 0.350 -2.362
C -2.513 -1.586 1.164
H -2.925 2.302 3.045
N 2.158 1.865 -0.465
H 2.818 -3.117 -2.319
H -1.038 2.019 -1.015
C -0.248 2.338 -0.330
C -2.138 1.539 3.007
C 1.834 -0.728 -4.630
H 0.641 0.512 -1.097
H -2.199 -2.106 2.071
C -1.581 1.396 1.606
C 2.764 -1.047 -1.749
H 1.897 -2.867 -4.584
H -2.806 -2.363 0.455
H 2.798 -0.609 -5.129
C -3.759 -0.746 1.479
H -1.625 -0.365 -0.377
H 3.559 -1.169 -1.009
H -0.143 3.039 1.730
H -4.580 0.652 2.913
C -0.890 2.645 1.038
C 2.869 -2.143 -2.806
C 1.337 -0.652 1.724
S 1.554 0.698 -3.554
H -1.352 1.830 3.706
C -3.835 -0.152 2.896
H -3.893 0.023 0.718
H -0.582 -1.620 0.255
H 1.817 -1.136 -1.218
C 0.856 1.234 -0.308
H 2.309 -0.558 2.203
C 0.761 0.613 1.062
C -0.651 0.173 1.474
H 1.040 1.409 1.757
H -2.429 1.234 0.943
H 1.335 -1.532 1.085
H 1.055 -0.676 -5.389
H 0.800 -2.151 -3.408
H 0.186 3.246 -0.747
H 0.241 0.038 3.498
C 1.783 -2.046 -3.872

Structure: C(=N/[C@@H]1CC[C@@H]2COCCCC[C@]23CC[C@@H]13)/[C@H]1CCCCS1

45
C18H24N2S
C -0.863 -1.660 0.646
C -0.253 -1.714 1.890
C -0.914 2.718 -2.337
H 1.830 2.455 -2.750
H 0.856 -2.912 5.215
N -1.558 0.321 -2.288
H -0.694 -4.380 4.013
H 1.624 -0.977 3.863
C 0.014 3.447 -3.347
N -0.296 0.688 1.996
C 1.130 2.438 -3.594
C -0.438 1.240 -2.281
H 2.771 3.110 -4.886
H -2.643 -1.107 -1.393
H -0.137 -3.823 1.809
H -0.744 -2.919 5.924
C -0.205 -1.065 4.996
H 1.140 -3.087 2.755
H -1.136 1.689 0.412
H 1.036 -0.915 -4.062
C -0.718 -3.306 3.819
C 0.391 1.112 -3.550
C -1.825 -0.398 -1.270
C -0.874 0.710 0.794
H 0.149 -0.684 5.955
H -0.519 3.637 -4.280
H 0.863 0.592 4.110
C 1.930 2.420 -4.879
S 2.583 0.704 -4.977
H 0.371 4.403 -2.969
H -0.872 3.172 -1.347
H -1.953 2.743 -2.664
C -0.177 -2.589 5.051
C 0.070 -3.034 2.533
H -1.096 -2.581 0.122
H -0.299 1.075 -4.401
C 1.436 0.031 -3.707
C -1.166 -0.433 0.057
H -1.766 -3.039 3.659
H -1.233 -0.712 4.880
H 0.222 1.093 -1.419
C 0.022 -0.495 2.532
H 1.294 2.618 -5.741
H 1.980 -0.132 -2.777
C 0.663 -0.454 3.890

Structure: C(=N/[C@@H]1CC[C@@H]2CSC[C@H]21)/c1cnc2c(c1)CCCCC2

45
C18H24N2S
H -1.854 2.332 0.473
C 0.244 -3.250 1.030
C -0.056 2.288 -0.639
C 0.784 2.825 -1.627
C 1.165 -4.167 0.256
H -0.945 -5.327 2.509
H -2.378 4.620 -2.346
C 0.423 1.230 0.119
H -0.793 -3.458 0.739
N 2.022 2.367 -1.844
H -3.418 2.704 -1.229
H -0.014 -1.263 0.156
C 0.390 -3.626 2.496
C 0.331 3.952 -2.510
C 1.705 0.725 -0.109
H 0.896 -4.277 -0.791
H -0.867 4.289 -4.252
C 0.122 -5.113 2.568
H 3.421 -0.272 0.748
S 0.967 -5.796 1.086
H 0.535 -5.593 3.453
C -0.323 -1.323 2.345
H -1.282 -0.864 2.102
H 0.267 -0.583 2.884
H 2.198 -3.837 0.339
C -0.519 -2.615 3.183
H -1.555 -2.953 3.122
H -1.394 3.893 -0.176
H 3.474 1.024 -1.291
H -0.282 -2.461 4.234
H 1.429 -3.433 2.775
C 0.426 -1.732 1.040
C -0.845 3.582 -3.421
C 2.342 -0.376 0.645
H -2.278 1.595 -1.967
C -1.442 2.825 -0.409
H -0.196 0.824 0.907
H -2.981 3.432 -3.482
C -2.392 2.616 -1.593
H 0.047 4.812 -1.895
C 2.461 1.356 -1.094
H -0.664 2.596 -3.856
H 1.191 4.247 -3.108
C -2.206 3.611 -2.734
N 1.841 -1.428 1.164

Structure: C(=N/[C@@H]1CC[C@H]2CSC[C@@H]21)/c1cnc2c(c1)CCCCC2